# Conformers, calculated (gas phase, atoms numbered as in the SMILES, hydrogens last, ±0.1 kcal/mol)

## O[C@@H](Cc1ccc(C(F)(F)F)cc1)[C@H](O)[SiH3]

conformer: shape, ΔE (kcal/mol)
- 1: H17-O1-C2-C3 50°; O1-C2-C3-C4 -56°; C2-C3-C4-C5 -82°; C6-C7-C8-F9 -92°; O1-C2-C14-O15 -58°, 0.00
- 2: H17-O1-C2-C3 64°; O1-C2-C3-C4 -61°; C2-C3-C4-C5 -84°; C6-C7-C8-F9 -161°; O1-C2-C14-O15 68°, 0.59
- 3: H17-O1-C2-C3 -57°; O1-C2-C3-C4 62°; C2-C3-C4-C5 -87°; C6-C7-C8-F9 154°; O1-C2-C14-O15 177°, 1.02
- 4: H17-O1-C2-C3 -175°; O1-C2-C3-C4 -174°; C2-C3-C4-C5 -109°; C6-C7-C8-F9 -141°; O1-C2-C14-O15 63°, 1.16
- 5: H17-O1-C2-C3 -175°; O1-C2-C3-C4 -175°; C2-C3-C4-C5 -109°; C6-C7-C8-F9 -49°; O1-C2-C14-O15 63°, 1.19

## OC[C@H](O)[C@H](O)CC1CCC1

- 1: H12-O1-C2-C3 167°; O1-C2-C3-O4 -54°; C2-C3-O4-H16 41°; C2-C3-C5-O6 64°; C3-C5-O6-H18 48°; hydrogen bond O4-H···O1 2.15 Å; hydrogen bond O6-H···O4 2.22 Å, 0.00
- 2: H12-O1-C2-C3 -68°; O1-C2-C3-O4 63°; C2-C3-O4-H16 -103°; C2-C3-C5-O6 74°; C3-C5-O6-H18 -59°; hydrogen bond O4-H···O6 2.12 Å; hydrogen bond O6-H···O1 2.09 Å, 0.28
- 3: H12-O1-C2-C3 -68°; O1-C2-C3-O4 62°; C2-C3-O4-H16 -101°; C2-C3-C5-O6 71°; C3-C5-O6-H18 -58°; hydrogen bond O4-H···O6 2.13 Å; hydrogen bond O6-H···O1 2.06 Å, 0.38
- 4: H12-O1-C2-C3 -69°; O1-C2-C3-O4 62°; C2-C3-O4-H16 -102°; C2-C3-C5-O6 73°; C3-C5-O6-H18 -59°; hydrogen bond O4-H···O6 2.11 Å; hydrogen bond O6-H···O1 2.08 Å, 1.17
- 5: H12-O1-C2-C3 173°; O1-C2-C3-O4 -56°; C2-C3-O4-H16 43°; C2-C3-C5-O6 -56°; C3-C5-O6-H18 -174°; hydrogen bond O4-H···O1 2.17 Å, 1.93